Conformers of CN(C)/C=C/C=C\Cc1ccccc1, calculated (gas phase, atoms numbered as in the SMILES, hydrogens last, machine-learned potential, ±0.004 eV)

conformer: shape, ΔE (eV)
1: C1-N2-C4-C5 8°; C4-C5-C6-C7 180°; C6-C7-C8-C9 -102°; C7-C8-C9-C10 -130°, 0.000
2: C1-N2-C4-C5 -9°; C4-C5-C6-C7 -180°; C6-C7-C8-C9 -103°; C7-C8-C9-C10 49°, 0.000
3: C1-N2-C4-C5 -149°; C4-C5-C6-C7 -179°; C6-C7-C8-C9 -108°; C7-C8-C9-C10 -129°, 0.001
4: C1-N2-C4-C5 148°; C4-C5-C6-C7 179°; C6-C7-C8-C9 116°; C7-C8-C9-C10 -69°, 0.009